# Conformers of COc1cccc2cc(C(N)=O)[nH]c12, computed (isolated molecules, atoms numbered as in the SMILES, hydrogens last, machine-learned potential, ±0.4 kJ/mol)

conformer: shape | ΔE (kJ/mol)
- 1: C1-O2-C3-C4 0°; C8-C9-C10-N11 -1°; C9-C10-N11-H22 -174° | 0.00
- 2: C1-O2-C3-C4 -86°; C8-C9-C10-N11 -2°; C9-C10-N11-H22 -173° | 14.15